Bonds broken and formed, calculated (isolated molecules, 298.15 K, bond dissociation enthalpies in kJ/mol, ±3 kJ/mol)

CC(C)(C)c1ccc2cc([N+](=O)[O-])oc2c1 + hydrogen, [H][H] -> isobutane, CC(C)C + O=[N+]([O-])c1cc2ccccc2o1; broken C-C in CC(C)(C)c1ccc2cc([N+](=O)[O-])oc2c1 416.3, H-H in hydrogen, [H][H] 435.4; formed C-H in isobutane, CC(C)C 404.9, C-H in O=[N+]([O-])c1cc2ccccc2o1 474.3; ΔH 851.7 - 879.2 = -27.5 kJ/mol

CC(C)(C)CNS(=O)(=O)CCc1ccccc1 + chloromethane, CCl -> CC(C)(C)CNS(C)(=O)=O + ClCCc1ccccc1; broken S-C in CC(C)(C)CNS(=O)(=O)CCc1ccccc1 326.7, C-Cl in chloromethane, CCl 349.7; formed S-C in CC(C)(C)CNS(C)(=O)=O 309.9, C-Cl in ClCCc1ccccc1 357.8; ΔH 676.4 - 667.7 = 8.7 kJ/mol